## Isomers, calculated (gas phase, 298.15 K)

### C8H15BN2O4 (±0.7 kcal/mol)

isomer	ΔH relative to the lowest isomer listed (kcal/mol)
O=COB(O)[C@H]1CCN[C@@H](/C=C\NO)C1	0.0
CC(C)OB(O)[C@H]1C[C@@H]2C[C@]2([N+](=O)[O-])N1	30.2

### C10H9NO (±0.5 kcal/mol)

isomer	ΔH relative to the lowest isomer listed (kcal/mol)
Cc1ccc2ccc(O)nc2c1	0.0
C=Cc1cc2ccc(N)cc2o1	29.1
N#CCc1cccc([C@H]2CO2)c1	49.4
C=Cc1ccc2cc(N)oc2c1	30.2
COc1ccc2cccnc2c1	22.2
OCc1ccc2ccccc2n1	12.6

### C14H23ClF2N2 (±0.3 kcal/mol)

isomer	ΔH relative to the lowest isomer listed (kcal/mol)
C=CC[C@]1(Cl)CCCC[C@H]2CN[C@@H](N)C[C@]21C(F)F	1.2
C=CC[C@]1(Cl)CCCC[C@H]2CN[C@H](N)C[C@@]21C(F)F	0.0
C=CC[C@]1(Cl)CCCC[C@H]2CN[C@H](N)C[C@]21C(F)F	2.6
C=CC[C@]1(Cl)CCCC[C@H]2CN[C@@H](N)C[C@@]21C(F)F	3.4

### C7H12OS (±0.19 kcal/mol)

isomer	ΔH relative to the lowest isomer listed (kcal/mol)
S[C@H]1CO[C@@H](C2CC2)C1	0.0
S[C@H]1CO[C@H](C2CC2)C1	0.1

### C12H7N3O (±0.7 kcal/mol)

isomer	ΔH relative to the lowest isomer listed (kcal/mol)
N#Cc1ccc(-c2nccc(C=O)n2)cc1	0.0
O=Cc1ccc2c(ccc3nnncc32)c1	25.8

### C12H15N3O5S2 (±0.9 kcal/mol)

isomer	ΔH relative to the lowest isomer listed (kcal/mol)
O=C(c1ccncn1)[C@]1(CO)[C@@H](NS(=O)(=O)[C@H]2CCO2)[C@H]1S	24.5
COC(=O)c1nnoc1C(=O)N(C)C1(C(=O)S)CCSCC1	0.0